Conformers, calculated (isolated molecules, atoms numbered as in the SMILES, hydrogens last, ±0.1 kcal/mol)

CCCOCO:

conformer: shape | relative energy (kcal/mol)
1: C1-C2-C3-O4 62°; C2-C3-O4-C5 -180°; C3-O4-C5-O6 -69°; O4-C5-O6-H16 -64° | 0.00
2: C1-C2-C3-O4 -64°; C2-C3-O4-C5 179°; C3-O4-C5-O6 -70°; O4-C5-O6-H16 -64° | 0.02
3: C1-C2-C3-O4 -179°; C2-C3-O4-C5 -180°; C3-O4-C5-O6 70°; O4-C5-O6-H16 64° | 0.14
4: C1-C2-C3-O4 -60°; C2-C3-O4-C5 -84°; C3-O4-C5-O6 -71°; O4-C5-O6-H16 -61° | 0.98
5: C1-C2-C3-O4 -178°; C2-C3-O4-C5 -86°; C3-O4-C5-O6 -72°; O4-C5-O6-H16 -61° | 1.02

COOC(=O)CC(C)=O:

1: C1-O2-O3-C4 89°; O2-O3-C4-O5 0°; O3-C4-C6-C7 88°; C4-C6-C7-C8 174° | 0.00
2: C1-O2-O3-C4 -91°; O2-O3-C4-O5 5°; O3-C4-C6-C7 -124°; C4-C6-C7-C8 -79° | 0.16
3: C1-O2-O3-C4 92°; O2-O3-C4-O5 -6°; O3-C4-C6-C7 139°; C4-C6-C7-C8 79° | 0.21
4: C1-O2-O3-C4 -91°; O2-O3-C4-O5 6°; O3-C4-C6-C7 90°; C4-C6-C7-C8 34° | 0.63

CO[C@@H]1C[C@@H](C(C)=O)CO1:

1: C1-O2-C3-C4 180°; C4-C5-C6-C7 -167° | 0.00
2: C1-O2-C3-C4 179°; C4-C5-C6-C7 -168° | 0.07
3: C1-O2-C3-C4 178°; C4-C5-C6-C7 -64° | 0.10
4: C1-O2-C3-C4 -178°; C4-C5-C6-C7 64° | 0.90
5: C1-O2-C3-C4 -85°; C4-C5-C6-C7 -179° | 3.56

O=C(O)COC(=O)[C@@H](O)c1ccccc1:

1: O1-C2-O3-H16 0°; O1-C2-C4-O5 2°; C2-C4-O5-C6 75°; C4-O5-C6-O7 4°; O5-C6-C8-O9 176°; hydrogen bond O9-H···O7 2.04 Å | 0.00
2: O1-C2-O3-H16 1°; O1-C2-C4-O5 0°; C2-C4-O5-C6 -74°; C4-O5-C6-O7 -7°; O5-C6-C8-O9 167°; hydrogen bond O9-H···O7 2.06 Å | 0.46
3: O1-C2-O3-H16 -2°; O1-C2-C4-O5 175°; C2-C4-O5-C6 -73°; C4-O5-C6-O7 -5°; O5-C6-C8-O9 168°; hydrogen bond O9-H···O7 2.06 Å | 0.83
4: O1-C2-O3-H16 2°; O1-C2-C4-O5 -171°; C2-C4-O5-C6 72°; C4-O5-C6-O7 0°; O5-C6-C8-O9 173°; hydrogen bond O9-H···O7 2.04 Å | 0.92
5: O1-C2-O3-H16 0°; O1-C2-C4-O5 0°; C2-C4-O5-C6 -175°; C4-O5-C6-O7 -4°; O5-C6-C8-O9 166°; hydrogen bond O9-H···O7 2.07 Å | 1.47

C[C@@H](C=O)n1nnnc1C(=O)O:

1: C1-C2-C3-O4 119°; C1-C2-N5-N6 -18°; N8-C9-C10-O11 177°; C9-C10-O12-H18 0°; hydrogen bond O12-H···N8 2.18 Å | 0.00
2: C1-C2-C3-O4 140°; C1-C2-N5-N6 113°; N8-C9-C10-O11 -175°; C9-C10-O12-H18 0°; hydrogen bond O12-H···N8 2.14 Å | 0.53
3: C1-C2-C3-O4 -26°; C1-C2-N5-N6 -75°; N8-C9-C10-O11 180°; C9-C10-O12-H18 0°; hydrogen bond O12-H···N8 2.16 Å | 0.62

COc1cc(NC(=O)CC(C)C)ncn1:

1: C1-O2-C3-C4 180°; C4-C5-N6-C7 0°; C5-N6-C7-O8 2°; N6-C7-C9-C10 -139°; C7-C9-C10-C11 -172° | 0.00
2: C1-O2-C3-C4 180°; C4-C5-N6-C7 -3°; C5-N6-C7-O8 1°; N6-C7-C9-C10 121°; C7-C9-C10-C11 174° | 0.03
3: C1-O2-C3-C4 -180°; C4-C5-N6-C7 -2°; C5-N6-C7-O8 2°; N6-C7-C9-C10 69°; C7-C9-C10-C11 -180° | 0.54
4: C1-O2-C3-C4 -179°; C4-C5-N6-C7 -4°; C5-N6-C7-O8 1°; N6-C7-C9-C10 93°; C7-C9-C10-C11 -65° | 1.15
5: C1-O2-C3-C4 -180°; C4-C5-N6-C7 1°; C5-N6-C7-O8 0°; N6-C7-C9-C10 -180°; C7-C9-C10-C11 63° | 1.73